## Bonds broken and formed, calculated (isolated molecules, 298.15 K, bond dissociation enthalpies in kcal/mol, machine-learned potential, ±0.5 kcal/mol)

C=CCC(=C)C1CO1 + N -> C=C(N)C1CO1 + C=CC: ΔH 1.1 kcal/mol
  broken: C-C in C=CCC(=C)C1CO1 85.2, N-H in N 107.2
  formed: C-N in C=C(N)C1CO1 103.9, C-H in C=CC 87.4

CN(C)C(O)C(O)C=O + O -> CN(C)C(O)C(O)C(=O)O + [H][H]: ΔH -7.5 kcal/mol
  broken: C-H in CN(C)C(O)C(O)C=O 91.6, O-H in O 118.6
  formed: C-O in CN(C)C(O)C(O)C(=O)O 113.6, H-H in [H][H] 104.1